# Computed conformers (gas phase, atoms numbered as in the SMILES, hydrogens last, ±0.1 kcal/mol)

## CC(=O)O[C@@H]1CC[C@@H](Br)C1

conformer,shape,ΔE (kcal/mol)
1,C1-C2-O4-C5 179°; C2-O4-C5-C6 -171°,0.00
2,C1-C2-O4-C5 179°; C2-O4-C5-C6 -169°,0.01
3,C1-C2-O4-C5 -179°; C2-O4-C5-C6 -76°,0.15
4,C1-C2-O4-C5 -180°; C2-O4-C5-C6 57°,1.15
5,C1-C2-O4-C5 -180°; C2-O4-C5-C6 66°,1.94

## CC(=O)O[C@@H]1CC[C@H](Br)C1

conformer,shape,ΔE (kcal/mol)
1,C1-C2-O4-C5 -180°; C2-O4-C5-C6 -168°,0.00
2,C1-C2-O4-C5 180°; C2-O4-C5-C6 -73°,0.23
3,C1-C2-O4-C5 -174°; C2-O4-C5-C6 -174°,0.42
4,C1-C2-O4-C5 180°; C2-O4-C5-C6 -170°,0.49

## CC(=O)O[C@@H]1CC[C@@H](C#N)C1

conformer,shape,ΔE (kcal/mol)
1,C1-C2-O4-C5 -180°; C2-O4-C5-C6 -82°,0.00
2,C1-C2-O4-C5 180°; C2-O4-C5-C6 -167°,0.18
3,C1-C2-O4-C5 178°; C2-O4-C5-C6 -170°,0.21
4,C1-C2-O4-C5 -180°; C2-O4-C5-C6 66°,1.43
5,C1-C2-O4-C5 180°; C2-O4-C5-C6 -77°,1.60

## CC(=O)O[C@@H]1CC[C@H](C#N)C1

conformer,shape,ΔE (kcal/mol)
1,C1-C2-O4-C5 -173°; C2-O4-C5-C6 -175°,0.00
2,C1-C2-O4-C5 -179°; C2-O4-C5-C6 -169°,0.67
3,C1-C2-O4-C5 179°; C2-O4-C5-C6 -81°,0.80
4,C1-C2-O4-C5 -179°; C2-O4-C5-C6 -169°,1.00
5,C1-C2-O4-C5 178°; C2-O4-C5-C6 -72°,1.15